Calculated geometry (gas phase, Å, at the energy minimum):

CC(=O)c1nnc(CC(=O)n2cnc3c2CCS3)o1, C11H10N4O3S:

29
CC(=O)c1nnc(CC(=O)n2cnc3c2CCS3)o1 C11H10N4O3S
C -0.3167 -0.6910 -0.1588
N -2.6257 -3.4123 0.2613
O 2.7677 3.1991 2.4893
C -2.6586 -1.3353 -0.6608
C 3.4309 2.8336 1.5479
C 0.9629 -1.2101 0.4760
H -3.6631 0.5297 -0.4373
O 1.9950 0.8629 1.2355
N -1.3981 -1.5713 -0.1261
O -0.4119 0.3980 -0.6612
H 0.7739 -1.4760 1.5164
S -5.0517 -2.3704 -0.8625
C -4.6532 -0.8507 -1.8248
C 3.0850 1.5650 0.8500
H 4.4200 3.8586 -0.0323
H -2.8512 0.3667 -1.9938
C 2.0312 -0.1903 0.3948
N 3.7304 1.0037 -0.1188
H 5.4865 2.9184 0.9871
C 4.6144 3.5702 0.9998
H -4.4509 -1.1643 -2.8470
H -5.5233 -0.2010 -1.8141
C -3.3981 -0.1772 -1.2277
H -0.6012 -3.3240 0.8631
C -1.4555 -2.8564 0.4059
N 3.0331 -0.1645 -0.4196
H 4.7976 4.4477 1.6102
H 1.2998 -2.1011 -0.0514
C -3.3692 -2.4577 -0.4011

Rotational constants (GHz): 1.071, 0.130, 0.124

CC(=O)c1nnc(F)c(OC(F)(F)F)n1, C6H3F4N3O2:

18
CC(=O)c1nnc(F)c(OC(F)(F)F)n1 C6H3F4N3O2
N 0.5957 -2.0637 -0.9823
N -0.5651 -1.3857 -1.0853
C 2.3520 1.3034 1.8249
C 1.3830 -0.3164 0.4160
C -0.6746 -0.2406 -0.4438
N 0.2744 0.3419 0.3230
O -2.1423 1.5446 -0.0031
H -2.6770 -0.2748 -2.4488
H -3.9292 0.4858 -1.4256
C 1.5360 -1.5508 -0.2581
H -3.2824 -1.1394 -1.0583
F 2.1527 2.3196 1.0105
F 2.6687 -2.2094 -0.1535
O 2.4421 0.1086 1.1373
F 1.3950 1.2721 2.7301
F 3.5114 1.4552 2.4281
C -3.0467 -0.1449 -1.4330
C -1.9939 0.4946 -0.5782

Rotational constants (GHz): 0.895, 0.444, 0.313